Calculated isomers (isolated molecules, 298.15 K)

C8H13NO (±1.9 kJ/mol)

isomer: enthalpy above the lowest of these (kJ/mol)
C=CC(C=C)N/C=C\OC: 122.3
C=C[C@@H](O)N/C=C\C1CC1: 80.5
C=C(C)CN(C)/C=C/C=O: 0.0

C7H13NO (±0.8 kJ/mol)

CN(C)C/C=C\CC=O: 5.2
CN(C)C/C=C/CC=O: 0.0

C11H19F3N2O2 (±3 kJ/mol)

N[C@@H]1CCCCC[C@@]2(OC(F)(F)F)OCNC[C@H]12: 190.9
CC(=O)N[C@@H](CC(F)(F)F)C(=O)NCC(C)(C)C: 0.0

C5H10F3P (±1.7 kJ/mol)

CP(C)C[C@@H](F)C(F)F: 1.0
CC(C)C[P@@H]C(F)(F)F: 0.0

C15H26N6Si (±1.3 kJ/mol)

C#CC1(NCc2cnnnc2[Si](C)(C)C)[C@@H](CN)C[C@@H]1CN: 2.3
C#C[C@]1(NCc2cnnnc2[Si](C)(C)C)[C@H](CN)C[C@@H]1CN: 2.0
C#C[C@@]1(NCc2cnnnc2[Si](C)(C)C)[C@H](CN)C[C@@H]1CN: 0.0

C10H13N3O5S (±1.2 kJ/mol)

O=S(=O)(c1cnncn1)[C@@]12OCCC[C@H]1COCO2: 18.7
O=S(=O)(c1cnncn1)[C@@]12OCCC[C@@H]1COCO2: 0.0